# Geometry, calculated (isolated molecules, Å, at the energy minimum)

27
C10H13NO3
H 3.17 0.13 -2.23
H 0.87 -2.45 0.82
C -0.64 -0.06 4.04
H -0.36 2.61 -3.90
C -0.05 1.02 -1.76
H 2.49 -1.69 -0.72
H -0.04 -0.25 4.93
C 1.78 -0.93 -1.01
H -1.45 0.02 -0.51
H -1.57 3.58 -3.04
C 1.25 1.08 -2.25
O 0.29 -2.12 3.22
N 0.11 -2.06 0.30
C -0.46 -1.19 3.08
C -0.44 -0.00 -0.89
H -1.95 -1.91 0.33
O -1.26 -1.04 2.00
O -1.03 1.92 -2.06
C 2.15 0.10 -1.86
C 0.47 -0.99 -0.52
C -0.67 2.98 -2.92
H 0.13 3.59 -2.49
C -1.12 -2.08 1.00
H -1.22 -3.04 1.50
H -1.69 0.04 4.31
H -0.32 0.87 3.57
H 1.56 1.87 -2.92

Structure: COc1cccc(NCOC(C)=O)c1

22
C8H11NOS
H 0.63 0.32 2.78
C 0.12 -1.77 -1.36
H -1.81 1.18 2.29
H -1.23 -2.76 -0.02
H -2.58 0.00 3.34
H -1.96 -1.72 1.90
N -1.83 -0.77 1.59
C -0.28 0.49 0.19
H 2.37 2.87 -2.26
H 2.87 1.17 -2.15
H 1.44 -0.57 -2.56
C 0.57 0.53 -0.92
C -0.93 -0.69 0.52
O 1.16 1.74 -1.13
C 2.02 1.85 -2.25
C -1.74 0.16 2.67
C 0.78 -0.59 -1.71
S -0.25 0.02 3.74
H -0.40 1.39 0.76
C -0.72 -1.83 -0.27
H 1.49 1.63 -3.18
H 0.28 -2.65 -1.96

Structure: COc1cccc(NCS)c1

31
C14H15NO
C 0.60 1.47 2.25
C 0.29 -0.29 -1.23
H 2.18 -1.06 2.13
H -0.96 -1.51 1.89
H -2.80 -0.21 2.92
H 0.32 2.41 -1.71
H 0.37 -3.22 -3.74
C 1.57 -0.65 1.32
C -0.12 -1.16 -3.46
C -0.14 -0.11 -2.54
N 1.15 -1.77 0.50
H 1.56 1.94 2.05
C -1.66 1.60 3.07
C -0.81 -0.47 2.17
O -0.61 1.08 -3.01
H -1.07 3.00 -2.66
H -1.34 1.93 -1.26
C 0.42 0.13 1.92
C -1.84 0.26 2.74
H 2.21 0.04 0.76
H 1.13 -3.58 -1.42
H 0.25 0.52 -0.52
C 0.34 -2.40 -3.04
H 1.73 -2.58 0.59
C -0.43 2.20 2.83
H -0.45 -0.99 -4.47
C 0.75 -1.55 -0.82
H -2.46 2.17 3.51
H -0.28 3.24 3.08
C 0.77 -2.60 -1.73
C -0.67 2.16 -2.10

Structure: COc1cccc(NCc2ccccc2)c1

23
C8H10BrNO2S
H 1.71 2.35 -2.93
H -0.14 -1.32 2.93
C 0.39 2.57 -1.24
H 0.77 -1.66 1.46
C -1.42 -1.75 -0.54
O -2.64 -0.88 1.58
O -1.65 -3.17 1.63
C -0.07 -1.10 1.87
H -2.34 -2.17 -0.93
H 1.95 -0.73 0.02
H -0.82 2.52 0.53
C 1.49 0.19 -0.32
Br 3.23 -0.14 -2.51
H -0.74 0.81 2.02
S -1.59 -1.79 1.21
C 0.49 0.82 0.43
H -0.57 -2.35 -0.84
C 1.90 0.75 -1.52
H -0.04 3.50 -1.59
H -1.31 -0.72 -0.87
C -0.05 2.02 -0.04
N 0.06 0.31 1.66
C 1.37 1.94 -2.00

Structure: CS(=O)(=O)CNc1cccc(Br)c1

25
C8H12N2O2S
C 0.83 -1.19 -0.62
C 2.79 0.04 0.05
C 0.83 1.22 -0.74
H 2.65 2.16 -0.11
H 0.36 2.16 -1.00
N 2.76 -2.38 0.21
O -3.13 -1.05 0.52
H -1.50 -0.99 -1.46
H -2.01 0.25 2.78
C 2.14 -1.18 -0.14
H -1.74 1.87 -0.83
H -1.28 1.61 1.87
H 0.31 -2.13 -0.74
H 3.76 -2.35 0.21
S -2.85 0.36 0.63
H 3.80 0.05 0.44
C 2.13 1.22 -0.25
H -2.99 0.89 -1.60
C 0.17 0.01 -0.92
O -3.90 1.29 0.93
C -1.57 0.56 1.83
H -0.73 -0.07 1.57
N -1.13 -0.04 -1.43
C -2.12 0.86 -0.94
H 2.41 -3.19 -0.28

Structure: CS(=O)(=O)CNc1cccc(N)c1

24
C8H11NO3S
O 2.42 -0.10 2.98
O -1.89 1.82 -3.14
C 0.46 0.19 1.72
C -2.10 0.61 -0.83
C 1.73 -1.86 1.47
H 3.13 -0.73 3.12
O -1.04 2.97 -1.10
H -1.03 -1.92 -0.50
H 0.28 0.11 -2.65
C -0.47 -0.27 0.79
H 0.92 -3.27 0.09
H 2.58 -2.47 1.74
H 0.36 1.16 2.18
H -3.11 1.01 -0.84
H 0.92 1.78 -2.75
C 0.80 -2.30 0.55
H -2.11 -0.35 -1.33
C 0.38 1.06 -2.13
S -1.21 1.78 -1.88
H 0.88 0.94 -1.17
N -1.59 0.53 0.50
C -0.30 -1.53 0.20
C 1.55 -0.61 2.06
H -1.53 1.44 0.93

Structure: CS(=O)(=O)CNc1cccc(O)c1